# Bond strengths of CC(CCc1ccccc1)C[N+](=O)[O-] (computed, isolated molecules, 298.15 K, ±2 kJ/mol)

bond: radicals formed; bond dissociation enthalpy (kJ/mol)
- C-H: CC(CCc1cc[c]cc1)C[N+](=O)[O-] + hydrogen atom ([H]); 472.8
- C-H: CC(CCc1c[c]ccc1)C[N+](=O)[O-] + hydrogen atom ([H]); 470.7
- C-H: CC(CCc1[c]cccc1)C[N+](=O)[O-] + hydrogen atom ([H]); 469.2
- C-C: [CH2]CC(C)C[N+](=O)[O-] + phenyl radical ([c]1ccccc1); 428.4
- C-H: [CH2]C(CCc1ccccc1)C[N+](=O)[O-] + hydrogen atom ([H]); 425.7
- C-H: CC([CH]Cc1ccccc1)C[N+](=O)[O-] + hydrogen atom ([H]); 416.1
- C-H: CC([CH][N+](=O)[O-])CCc1ccccc1 + hydrogen atom ([H]); 406.0
- C-H: C[C](CCc1ccccc1)C[N+](=O)[O-] + hydrogen atom ([H]); 400.8
- C-C: C[CH]CCc1ccccc1 + [CH2][N+](=O)[O-]; 375.8
- C-C: methyl radical ([CH3]) + O=[N+]([O-])C[CH]CCc1ccccc1; 372.3
- C-C: C[CH]C[N+](=O)[O-] + [CH2]Cc1ccccc1; 371.3
- C-H: CC(C[CH]c1ccccc1)C[N+](=O)[O-] + hydrogen atom ([H]); 366.1
- C-C: [CH2]C(C)C[N+](=O)[O-] + benzyl radical ([CH2]c1ccccc1); 325.0
- C-N: [CH2]C(C)CCc1ccccc1 + O=[N+][O-]; 261.8